Enthalpies of homolysis, calculated (gas phase, 298.15 K, ±0.5 kcal/mol):

CC(=O)Nc1cscc1Br:

bond: radicals formed; enthalpy of homolysis (kcal/mol)
- C-N: C[C]=O (acetyl radical) + [NH]c1cscc1Br; 83.4
- C-Br: CC(=O)Nc1[c]csc1 + [Br] (bromine atom); 85.2
- C-C: [CH3] (methyl radical) + O=[C]Nc1cscc1Br; 89.5
- C-H: [CH2]C(=O)Nc1cscc1Br + [H] (hydrogen atom); 97.8
- N-H: CC(=O)[N]c1cscc1Br + [H] (hydrogen atom); 98.0
- C-N: CC([NH])=O + Brc1[c]csc1; 115.2
- C-H: CC(=O)Nc1[c]scc1Br + [H] (hydrogen atom); 118.5
- C-H: CC(=O)Nc1cs[c]c1Br + [H] (hydrogen atom); 119.3

CC(=O)Nc1cscc1C:

- C-N: C[C]=O (acetyl radical) + Cc1cscc1[NH]; 81.2
- C-C: [CH3] (methyl radical) + Cc1cscc1N[C]=O; 88.6
- C-H: [CH2]c1cscc1NC(C)=O + [H] (hydrogen atom); 90.0
- N-H: CC(=O)[N]c1cscc1C + [H] (hydrogen atom); 93.2
- C-H: [CH2]C(=O)Nc1cscc1C + [H] (hydrogen atom); 97.7
- C-C: CC(=O)Nc1[c]csc1 + [CH3] (methyl radical); 106.6
- C-N: CC([NH])=O + Cc1[c]csc1; 112.2
- C-H: CC(=O)Nc1cs[c]c1C + [H] (hydrogen atom); 117.8
- C-H: CC(=O)Nc1[c]scc1C + [H] (hydrogen atom); 118.4

CC(=O)Nc1cscc1C(F)(F)F:

- C-N: C[C]=O (acetyl radical) + [NH]c1cscc1C(F)(F)F; 82.2
- C-C: [CH3] (methyl radical) + O=[C]Nc1cscc1C(F)(F)F; 89.4
- N-H: CC(=O)[N]c1cscc1C(F)(F)F + [H] (hydrogen atom); 95.3
- C-H: [CH2]C(=O)Nc1cscc1C(F)(F)F + [H] (hydrogen atom); 96.0
- C-C: CC(=O)Nc1[c]csc1 + F[C](F)F; 111.5
- C-N: CC([NH])=O + FC(F)(F)c1[c]csc1; 111.8
- C-H: CC(=O)Nc1[c]scc1C(F)(F)F + [H] (hydrogen atom); 116.5
- C-F: CC(=O)Nc1cscc1[C](F)F + [F] (fluorine atom); 118.6
- C-H: CC(=O)Nc1cs[c]c1C(F)(F)F + [H] (hydrogen atom); 119.0

CC(=O)Nc1cscc1CN:

- C-N: [CH2]c1cscc1NC(C)=O + [NH2] (amino radical); 77.1
- C-N: C[C]=O (acetyl radical) + [NH]c1cscc1CN; 84.1
- C-H: CC(=O)Nc1cscc1[CH]N + [H] (hydrogen atom); 86.5
- C-C: [CH3] (methyl radical) + NCc1cscc1N[C]=O; 88.5
- N-H: CC(=O)[N]c1cscc1CN + [H] (hydrogen atom); 96.3
- C-H: [CH2]C(=O)Nc1cscc1CN + [H] (hydrogen atom); 97.6
- C-C: CC(=O)Nc1[c]csc1 + [CH2]N; 102.2
- N-H: CC(=O)Nc1cscc1C[NH] + [H] (hydrogen atom); 102.4
- C-N: CC([NH])=O + NCc1[c]csc1; 115.8
- C-H: CC(=O)Nc1cs[c]c1CN + [H] (hydrogen atom); 117.6
- C-H: CC(=O)Nc1[c]scc1CN + [H] (hydrogen atom); 118.2

CC(=O)Nc1cscc1CO:

- C-N: C[C]=O (acetyl radical) + [NH]c1cscc1CO; 82.1
- C-O: [CH2]c1cscc1NC(C)=O + [OH] (hydroxyl radical); 84.3
- C-H: CC(=O)Nc1cscc1[CH]O + [H] (hydrogen atom); 86.4
- C-C: [CH3] (methyl radical) + O=[C]Nc1cscc1CO; 89.0
- N-H: CC(=O)[N]c1cscc1CO + [H] (hydrogen atom); 94.8
- C-H: [CH2]C(=O)Nc1cscc1CO + [H] (hydrogen atom); 97.7
- C-C: CC(=O)Nc1[c]csc1 + [CH2]O; 105.1
- O-H: CC(=O)Nc1cscc1C[O] + [H] (hydrogen atom); 106.7
- C-N: CC([NH])=O + OCc1[c]csc1; 115.5
- C-H: CC(=O)Nc1cs[c]c1CO + [H] (hydrogen atom); 117.9
- C-H: CC(=O)Nc1[c]scc1CO + [H] (hydrogen atom); 118.4

CC(=O)Nc1cscc1F:

- C-N: C[C]=O (acetyl radical) + [NH]c1cscc1F; 83.0
- C-C: [CH3] (methyl radical) + O=[C]Nc1cscc1F; 89.5
- N-H: CC(=O)[N]c1cscc1F + [H] (hydrogen atom); 97.4
- C-H: [CH2]C(=O)Nc1cscc1F + [H] (hydrogen atom); 97.9
- C-N: CC([NH])=O + Fc1[c]csc1; 114.1
- C-H: CC(=O)Nc1[c]scc1F + [H] (hydrogen atom); 118.8
- C-H: CC(=O)Nc1cs[c]c1F + [H] (hydrogen atom); 120.2
- C-F: CC(=O)Nc1[c]csc1 + [F] (fluorine atom); 125.9

CC(=O)Nc1cscc1N:

- C-N: C[C]=O (acetyl radical) + [NH]c1cscc1N; 78.6
- N-H: CC(=O)Nc1cscc1[NH] + [H] (hydrogen atom); 83.0
- C-C: [CH3] (methyl radical) + Nc1cscc1N[C]=O; 88.8
- N-H: CC(=O)[N]c1cscc1N + [H] (hydrogen atom); 90.6
- C-H: [CH2]C(=O)Nc1cscc1N + [H] (hydrogen atom); 97.7
- C-N: CC(=O)Nc1[c]csc1 + [NH2] (amino radical); 105.1
- C-N: CC([NH])=O + Nc1[c]csc1; 113.0
- C-H: CC(=O)Nc1[c]scc1N + [H] (hydrogen atom); 118.1
- C-H: CC(=O)Nc1cs[c]c1N + [H] (hydrogen atom); 118.2

CC(=O)Nc1cscc1NC(C)=O:

- C-N: C[C]=O (acetyl radical) + CC(=O)Nc1cscc1[NH]; 77.5
- N-H: CC(=O)[N]c1cscc1NC(C)=O + [H] (hydrogen atom); 90.1
- C-C: [CH3] (methyl radical) + CC(=O)Nc1cscc1N[C]=O; 90.3
- C-H: [CH2]C(=O)Nc1cscc1NC(C)=O + [H] (hydrogen atom); 97.7
- C-N: CC([NH])=O + CC(=O)Nc1[c]csc1; 113.1
- C-H: CC(=O)Nc1[c]scc1NC(C)=O + [H] (hydrogen atom); 118.3